Bonds broken and formed (computed, isolated molecules, 298.15 K, bond dissociation enthalpies in kJ/mol, from a machine-learned potential, ±2 kJ/mol)

Nc1ccnc(N)c1 + ClCl (chlorine) -> Nc1ccnc(Cl)c1 + NCl; broken C-N in Nc1ccnc(N)c1 439, Cl-Cl in ClCl (chlorine) 242; formed C-Cl in Nc1ccnc(Cl)c1 390, N-Cl in NCl 256; ΔH 681 - 646 = 35 kJ/mol